One bond to hydrogen stretched or pressed: calculated positions (Å) and forces (eV/Å, ±0.009); atoms in the order of the SMILES, hydrogens last

| molecule | bond | relaxed length (Å) | length (Å) | force on H, away from its neighbour (eV/Å) | energy above the relaxed shape (eV) |
| --- | --- | --- | --- | --- | --- |
| Cc1ccc(-c2cc(CCl)n[nH]2)cc1 | C13–H24 | 1.083 | 0.954 | 6.593 | 0.375 |

Cc1ccc(-c2cc(CCl)n[nH]2)cc1

Positions:
C1 -2.384 -1.338 3.646
C2 -1.544 -0.881 2.487
C3 -1.626 -1.519 1.248
C4 -0.870 -1.089 0.168
C5 -0.010 0.004 0.295
C6 0.786 0.451 -0.848
C7 0.544 0.426 -2.206
C8 1.688 1.005 -2.790
C9 1.976 1.263 -4.222
Cl10 2.044 -0.263 -5.164
N11 2.583 1.358 -1.871
N12 2.008 1.024 -0.705
C13 0.072 0.648 1.530
C14 -0.681 0.206 2.610
H15 -3.354 -0.840 3.637
H16 -1.903 -1.107 4.594
H17 -2.562 -2.410 3.604
H18 -2.281 -2.373 1.133
H19 -0.929 -1.611 -0.778
H20 -0.336 0.058 -2.702
H21 1.204 1.866 -4.691
H22 2.940 1.750 -4.323
H23 2.529 1.135 0.145
H24 0.631 1.414 1.630
H25 -0.603 0.719 3.559

Forces:
C1 0.007 0.011 -0.020
C2 -0.009 -0.017 0.020
C3 -0.003 0.017 0.036
C4 0.024 -0.001 -0.059
C5 -0.099 -0.112 0.001
C6 -0.003 0.003 0.049
C7 -0.022 -0.005 -0.026
C8 0.010 -0.009 0.030
C9 0.022 0.006 -0.007
Cl10 0.003 -0.003 -0.003
N11 -0.001 0.014 -0.036
N12 0.015 0.002 0.046
C13 -3.706 -5.082 -0.693
C14 -0.083 -0.119 -0.037
H15 -0.014 0.000 0.000
H16 0.009 0.001 0.016
H17 0.000 -0.005 -0.003
H18 -0.002 0.000 -0.003
H19 -0.005 -0.001 0.007
H20 0.002 0.002 0.001
H21 -0.007 0.003 -0.002
H22 -0.009 -0.004 0.001
H23 -0.011 0.001 -0.024
H24 3.875 5.288 0.704
H25 0.006 0.012 0.003